Calculated deprotonation enthalpies of SC1CCCC2CCC12 (isolated molecules, 298.15 K, machine-learned potential, ±2 kJ/mol):

ion formed: atom; deprotonation enthalpy (kJ/mol)
[S-]C1CCCC2CCC12: S; 1475.0